Calculated positions (Å) and forces (eV/Å, ±0.009), a distorted molecule. Atoms in the order of the SMILES, hydrogens last

O=NOC/C=C\CF

Energy above the relaxed shape: 0.194 eV

| atom | x (Å) | y (Å) | z (Å) | Fx (eV/Å) | Fy (eV/Å) | Fz (eV/Å) |
| --- | --- | --- | --- | --- | --- | --- |
| O1 | 1.933 | 0.617 | -2.910 | -0.607 | 0.058 | 1.442 |
| N2 | 1.467 | 0.668 | -1.837 | 1.210 | -1.078 | -1.028 |
| O3 | 2.008 | -0.489 | -0.939 | -0.428 | 1.646 | -1.900 |
| C4 | 1.299 | -0.320 | 0.257 | 0.132 | -0.808 | 0.948 |
| C5 | 0.014 | -1.081 | 0.225 | -0.142 | 0.104 | 0.108 |
| C6 | -1.213 | -0.579 | 0.392 | 0.019 | -0.037 | -0.010 |
| C7 | -1.559 | 0.851 | 0.630 | -0.029 | -0.047 | -0.028 |
| F8 | -2.111 | 0.985 | 1.902 | -0.008 | 0.029 | 0.008 |
| H9 | 1.169 | 0.722 | 0.536 | 0.092 | 0.079 | -0.163 |
| H10 | 1.999 | -0.781 | 0.948 | -0.259 | 0.041 | 0.609 |
| H11 | 0.115 | -2.142 | 0.034 | 0.021 | -0.006 | -0.009 |
| H12 | -2.056 | -1.257 | 0.357 | -0.021 | 0.007 | -0.007 |
| H13 | -0.702 | 1.515 | 0.569 | 0.014 | 0.008 | 0.012 |
| H14 | -2.315 | 1.184 | -0.081 | 0.006 | 0.004 | 0.019 |